Conformers of C1C[C@@H]2OCSC[C@H]2CO1 (calculated, isolated molecules, atoms numbered as in the SMILES, hydrogens last, ±0.4 kJ/mol)

{"conformer": "1", "shape": "O4 on C3 equatorial; C7 on C8 equatorial; C2 on C3 equatorial; C9 on C8 equatorial", "energy_above_the_lowest_kj_per_mol": 0.00}
{"conformer": "2", "shape": "differs in other angles", "energy_above_the_lowest_kj_per_mol": 21.77}
{"conformer": "3", "shape": "differs in other angles", "energy_above_the_lowest_kj_per_mol": 23.56}